# Calculated conformers (isolated molecules, atoms numbered as in the SMILES, hydrogens last, ±0.004 eV)

## FN1CCC(Cl)CC1

{"conformer": "1", "shape": "F1 on N2 equatorial; Cl6 on C5 axial", "energy_above_the_lowest_ev": 0.000}
{"conformer": "2", "shape": "F1 on N2 equatorial; Cl6 on C5 equatorial", "energy_above_the_lowest_ev": 0.011}
{"conformer": "3", "shape": "F1 on N2 axial; Cl6 on C5 axial", "energy_above_the_lowest_ev": 0.011}
{"conformer": "4", "shape": "F1 on N2 axial; Cl6 on C5 equatorial", "energy_above_the_lowest_ev": 0.042}
{"conformer": "5", "shape": "differs in other angles", "energy_above_the_lowest_ev": 0.287}

17
FN1CCC(Cl)CC1 conformer 1, 0.000 eV
F 2.419 1.316 0.132
N 1.172 0.735 0.540
C 1.285 -0.664 0.145
C -0.024 -1.350 0.507
C -1.211 -0.681 -0.167
Cl -1.195 -1.037 -1.933
C -1.183 0.822 0.059
C 0.177 1.416 -0.279
H 1.488 -0.749 -0.927
H 2.112 -1.100 0.700
H 0.024 -2.402 0.235
H -0.174 -1.284 1.586
H -2.146 -1.105 0.190
H -1.399 1.004 1.114
H -1.954 1.311 -0.534
H 0.206 2.473 -0.026
H 0.403 1.296 -1.343

17
FN1CCC(Cl)CC1 conformer 2, 0.011 eV
F 2.479 1.080 -0.658
N 1.080 0.766 -0.708
C 1.044 -0.688 -0.776
C -0.415 -1.125 -0.762
C -1.087 -0.622 0.502
Cl -2.825 -1.048 0.488
C -0.917 0.879 0.636
C 0.563 1.234 0.570
H 1.529 -0.991 -1.701
H 1.593 -1.123 0.068
H -0.932 -0.712 -1.629
H -0.473 -2.210 -0.819
H -0.671 -1.126 1.374
H -1.451 1.373 -0.176
H -1.336 1.230 1.578
H 1.115 0.772 1.398
H 0.704 2.311 0.614

17
FN1CCC(Cl)CC1 conformer 3, 0.011 eV
F -0.174 2.165 -0.552
N 0.114 1.461 0.678
C 1.303 0.671 0.369
C 1.120 -0.334 -0.761
C -0.085 -1.227 -0.524
Cl 0.245 -2.345 0.855
C -1.319 -0.393 -0.226
C -1.058 0.614 0.887
H 2.107 1.368 0.148
H 1.546 0.159 1.301
H 2.022 -0.933 -0.871
H 0.955 0.202 -1.698
H -0.256 -1.884 -1.372
H -2.156 -1.034 0.046
H -1.586 0.140 -1.140
H -1.913 1.271 1.030
H -0.865 0.100 1.830

17
FN1CCC(Cl)CC1 conformer 4, 0.042 eV
F -1.221 1.670 -0.856
N -1.556 0.349 -0.385
C -0.753 -0.541 -1.220
C 0.756 -0.349 -1.094
C 1.163 -0.448 0.362
Cl 2.926 -0.173 0.534
C 0.393 0.558 1.194
C -1.106 0.340 1.004
H -1.044 -1.547 -0.908
H -1.082 -0.406 -2.247
H 1.037 0.631 -1.478
H 1.272 -1.103 -1.688
H 0.993 -1.458 0.735
H 0.664 1.565 0.877
H 0.647 0.458 2.248
H -1.682 1.093 1.536
H -1.407 -0.639 1.385

## FN1CCC(c2ccccc2)CC1

{"conformer": "1", "shape": "C4-C5-C6-C7 118°; F1 on N2 equatorial; C6 on C5 equatorial", "energy_above_the_lowest_ev": 0.000}
{"conformer": "2", "shape": "C4-C5-C6-C7 -119°; F1 on N2 axial; C6 on C5 equatorial", "energy_above_the_lowest_ev": 0.048}
{"conformer": "3", "shape": "C4-C5-C6-C7 60°", "energy_above_the_lowest_ev": 0.300}
{"conformer": "4", "shape": "C4-C5-C6-C7 118°", "energy_above_the_lowest_ev": 0.309}

## N#CC1CCN(C#N)CC1

{"conformer": "1", "shape": "differs in other angles", "energy_above_the_lowest_ev": 0.000}
{"conformer": "2", "shape": "differs in other angles", "energy_above_the_lowest_ev": 0.015}
{"conformer": "3", "shape": "differs in other angles", "energy_above_the_lowest_ev": 0.031}
{"conformer": "4", "shape": "differs in other angles", "energy_above_the_lowest_ev": 0.281}

19
N#CC1CCN(C#N)CC1 conformer 1, 0.000 eV
N 1.549 -2.662 -1.006
C 1.327 -1.812 -0.254
C 1.001 -0.710 0.662
C -0.473 -0.800 1.087
C -1.393 -0.524 -0.095
N -1.088 0.770 -0.724
C -1.534 1.837 -0.042
N -1.939 2.767 0.526
C 0.309 0.873 -1.170
C 1.279 0.639 -0.020
H 1.640 -0.816 1.538
H -0.651 -0.055 1.864
H -0.688 -1.782 1.507
H -2.436 -0.517 0.212
H -1.269 -1.287 -0.865
H 0.454 1.855 -1.612
H 0.448 0.123 -1.949
H 2.306 0.675 -0.383
H 1.157 1.428 0.723

19
N#CC1CCN(C#N)CC1 conformer 2, 0.015 eV
N -0.241 1.494 -2.776
C 0.152 1.447 -1.689
C 0.626 1.347 -0.303
C 1.524 0.114 -0.136
C 0.729 -1.168 -0.293
N -0.387 -1.161 0.662
C -0.962 -2.353 0.876
N -1.445 -3.386 1.102
C -1.319 -0.041 0.485
C -0.565 1.265 0.660
H 1.202 2.249 -0.095
H 1.960 0.145 0.863
H 2.335 0.134 -0.863
H 1.349 -2.034 -0.076
H 0.353 -1.262 -1.318
H -2.104 -0.135 1.232
H -1.783 -0.083 -0.507
H -0.182 1.325 1.679
H -1.242 2.103 0.498

19
N#CC1CCN(C#N)CC1 conformer 3, 0.031 eV
N -3.005 -1.639 -1.857
C -2.242 -1.160 -1.133
C -1.254 -0.550 -0.241
C -0.887 0.858 -0.722
C 0.159 1.467 0.192
N 1.328 0.582 0.254
C 2.435 1.142 0.766
N 3.409 1.624 1.177
C 1.029 -0.763 0.758
C 0.001 -1.423 -0.143
H -1.712 -0.477 0.749
H -0.496 0.800 -1.738
H -1.772 1.493 -0.737
H 0.487 2.432 -0.185
H -0.255 1.615 1.198
H 0.652 -0.706 1.786
H 1.954 -1.334 0.768
H -0.253 -2.406 0.250
H 0.423 -1.557 -1.140

19
N#CC1CCN(C#N)CC1 conformer 4, 0.281 eV
N -0.255 3.647 0.224
C -0.489 2.527 0.391
C -0.747 1.097 0.576
C 0.484 0.398 1.198
C 1.377 -0.157 0.103
N 0.656 -1.189 -0.666
C 1.077 -2.448 -0.516
N 1.441 -3.548 -0.417
C -0.803 -1.024 -0.773
C -1.120 0.458 -0.779
H -1.589 1.007 1.262
H 1.038 1.092 1.826
H 0.147 -0.422 1.831
H 2.273 -0.612 0.518
H 1.690 0.639 -0.574
H -1.133 -1.495 -1.696
H -1.313 -1.520 0.060
H -0.558 0.936 -1.581
H -2.176 0.613 -0.988

## N#CC1CCN(C(F)(F)F)CC1

{"conformer": "1", "shape": "C5-N6-C7-F8 56°; C2 on C3 axial; C7 on N6 equatorial", "energy_above_the_lowest_ev": 0.000}
{"conformer": "2", "shape": "C5-N6-C7-F8 -56°; C2 on C3 equatorial; C7 on N6 equatorial", "energy_above_the_lowest_ev": 0.009}
{"conformer": "3", "shape": "C5-N6-C7-F8 -178°", "energy_above_the_lowest_ev": 0.246}
{"conformer": "4", "shape": "C5-N6-C7-F8 -62°", "energy_above_the_lowest_ev": 0.280}
{"conformer": "5", "shape": "C5-N6-C7-F8 49°", "energy_above_the_lowest_ev": 0.288}

## N#CC1CCN(C2CC2)CC1

{"conformer": "1", "shape": "C5-N6-C7-C8 -84°; C2 on C3 axial; C7 on N6 equatorial", "energy_above_the_lowest_ev": 0.000}
{"conformer": "2", "shape": "C5-N6-C7-C8 83°; C2 on C3 equatorial; C7 on N6 equatorial", "energy_above_the_lowest_ev": 0.003}
{"conformer": "3", "shape": "C5-N6-C7-C8 -151°; C2 on C3 equatorial; C7 on N6 axial", "energy_above_the_lowest_ev": 0.113}
{"conformer": "4", "shape": "C5-N6-C7-C8 55°; C2 on C3 axial; C7 on N6 equatorial", "energy_above_the_lowest_ev": 0.190}
{"conformer": "5", "shape": "C5-N6-C7-C8 -150°; C2 on C3 equatorial; C7 on N6 equatorial", "energy_above_the_lowest_ev": 0.197}

## N#CC1CCN(Cl)CC1

{"conformer": "1", "shape": "C2 on C3 axial; Cl7 on N6 equatorial", "energy_above_the_lowest_ev": 0.000}
{"conformer": "2", "shape": "C2 on C3 axial; Cl7 on N6 axial", "energy_above_the_lowest_ev": 0.039}
{"conformer": "3", "shape": "differs in other angles", "energy_above_the_lowest_ev": 0.289}
{"conformer": "4", "shape": "differs in other angles", "energy_above_the_lowest_ev": 0.347}

18
N#CC1CCN(Cl)CC1 conformer 1, 0.000 eV
N -2.616 0.620 -1.435
C -1.850 -0.091 -0.941
C -0.858 -0.969 -0.306
C -0.657 -0.575 1.162
C 0.039 0.772 1.278
N 1.330 0.686 0.589
Cl 2.149 2.212 0.797
C 1.135 0.474 -0.848
C 0.481 -0.885 -1.047
H -1.248 -1.985 -0.365
H -0.042 -1.339 1.637
H -1.613 -0.535 1.682
H -0.585 1.568 0.851
H 0.229 1.010 2.322
H 0.515 1.268 -1.284
H 2.110 0.498 -1.328
H 0.343 -1.067 -2.112
H 1.137 -1.660 -0.651

18
N#CC1CCN(Cl)CC1 conformer 2, 0.039 eV
N 1.029 1.544 -2.463
C 0.966 1.284 -1.338
C 0.856 0.921 0.081
C 1.260 -0.546 0.284
C 0.239 -1.482 -0.350
N -1.146 -1.267 0.089
Cl -1.279 -1.702 1.783
C -1.534 0.141 -0.072
C -0.582 1.140 0.572
H 1.536 1.571 0.631
H 2.243 -0.733 -0.146
H 1.320 -0.739 1.355
H 0.493 -2.522 -0.159
H 0.217 -1.334 -1.432
H -2.543 0.256 0.316
H -1.568 0.300 -1.153
H -0.596 1.016 1.655
H -0.910 2.154 0.347

18
N#CC1CCN(Cl)CC1 conformer 3, 0.289 eV
N -3.269 -0.098 -1.728
C -2.256 0.136 -1.222
C -0.970 0.405 -0.577
C 0.182 -0.239 -1.370
C 1.408 -0.429 -0.469
N 1.366 0.622 0.549
Cl 2.903 0.713 1.355
C 0.343 0.311 1.560
C -0.953 -0.119 0.860
H -0.833 1.486 -0.560
H -0.136 -1.207 -1.756
H 0.430 0.392 -2.221
H 1.418 -1.424 -0.006
H 2.325 -0.318 -1.040
H 0.689 -0.485 2.227
H 0.193 1.211 2.153
H -1.028 -1.206 0.829
H -1.814 0.247 1.416

18
N#CC1CCN(Cl)CC1 conformer 4, 0.347 eV
N -2.385 -0.329 2.030
C -1.330 -0.016 1.675
C 0.025 0.368 1.266
C 0.017 1.482 0.196
C 0.099 0.898 -1.218
N -0.642 -0.361 -1.203
Cl -0.956 -0.878 -2.830
C 0.124 -1.418 -0.526
C 0.790 -0.844 0.730
H 0.521 0.736 2.164
H 0.873 2.136 0.361
H -0.885 2.081 0.298
H -0.374 1.566 -1.931
H 1.139 0.749 -1.536
H 0.889 -1.832 -1.189
H -0.579 -2.210 -0.273
H 1.801 -0.509 0.497
H 0.871 -1.620 1.489